Geometry and vibrations (calculated, isolated molecules, Å, at the energy minimum)

**CN(C)[C@@H]1CC[C@@H]2CC[C@H](CSc3cnncn3)S[C@@H]21, C14H22N4S2**

Vibrational wavenumbers, cm⁻¹: 20, 26, 49, 60, 84, 98, 122, 135, 142, 168, 196, 219, 242, 255, 259, 284, 307, 327, 352, 367, 369, 394, 406, 444, 461, 473, 495, 518, 581, 604, 632, 663, 716, 733, 768, 786, 788, 817, 844, 848, 886, 907, 915, 935, 951, 973, 986, 999, 1004, 1028, 1036, 1057, 1067, 1076, 1097, 1104, 1121, 1128, 1130, 1156, 1170, 1187, 1192, 1198, 1204, 1238, 1247, 1262, 1268, 1272, 1276, 1292, 1299, 1310, 1317, 1319, 1335, 1336, 1346, 1370, 1382, 1388, 1392, 1405, 1441, 1446, 1457, 1472, 1483, 1490, 1493, 1498, 1499, 1510, 1514, 1517, 1540, 1578, 2877, 2931, 2938, 3002, 3022, 3024, 3042, 3058, 3059, 3064, 3065, 3068, 3075, 3086, 3089, 3101, 3120, 3128, 3133, 3140, 3189, 3202
Zero-point energy: 223.0 kcal/mol
Entropy at 298.15 K (vibrations below 60 cm^-1 counted as 60): 596.3 J/(mol K)
Rotational constants (GHz): 0.576, 0.142, 0.126

42
CN(C)[C@@H]1CC[C@@H]2CC[C@H](CSc3cnncn3)S[C@@H]21
H -1.516 -1.396 -4.695
H 0.999 -0.142 3.960
H 0.403 -2.539 0.922
C 1.152 -0.496 -0.800
H 0.455 2.383 2.566
C 1.031 -1.767 1.376
H 0.406 -1.174 -1.220
S 0.281 0.965 -0.154
C -2.935 1.981 0.553
H -1.437 3.672 2.997
H -0.388 1.780 3.991
N -1.822 2.352 1.412
H 1.446 0.608 -2.639
H 2.771 -3.426 -4.776
S 2.861 -1.287 -2.861
C -0.065 1.521 2.984
C 0.132 -0.741 2.056
H -3.740 1.478 1.113
H 1.821 0.527 2.562
H -1.492 -0.449 0.626
H -2.593 1.324 -0.243
C 2.030 0.022 -1.932
H -3.346 2.879 0.096
C 1.941 -1.194 0.296
H 2.652 -0.481 0.722
N 0.365 -1.291 -3.845
C -0.529 -1.837 -4.687
C -1.263 1.188 2.076
C 1.804 -2.944 -4.734
N -0.347 -2.856 -5.508
C -0.709 0.127 1.120
H -0.589 -1.295 2.669
C 1.558 -1.855 -3.870
H 2.521 -2.008 -0.146
N 0.871 -3.426 -5.526
C -2.270 3.335 2.384
H -2.043 0.684 2.679
H 1.635 -2.267 2.136
H -3.051 2.933 3.049
H -2.678 4.197 1.860
H 2.837 0.640 -1.538
C 0.842 0.274 2.966

**CN(C)[C@@H]1CC[C@@H]2CC[C@@H]2CS1, C10H19NS**

Vibrational wavenumbers, cm⁻¹: 63, 96, 133, 166, 211, 220, 251, 257, 262, 299, 305, 330, 363, 405, 442, 487, 525, 594, 622, 658, 743, 756, 791, 838, 883, 889, 922, 944, 949, 983, 1016, 1023, 1055, 1069, 1085, 1107, 1119, 1141, 1163, 1175, 1185, 1203, 1212, 1223, 1243, 1258, 1264, 1271, 1289, 1305, 1314, 1325, 1360, 1375, 1388, 1398, 1407, 1438, 1465, 1468, 1481, 1485, 1490, 1501, 1504, 1510, 1514, 1525, 2967, 2974, 3020, 3040, 3050, 3053, 3054, 3057, 3061, 3066, 3073, 3078, 3085, 3097, 3105, 3108, 3121, 3124, 3130
Zero-point energy: 175.8 kcal/mol
Entropy at 298.15 K (vibrations below 60 cm^-1 counted as 60): 449.0 J/(mol K)
Rotational constants (GHz): 1.575, 0.538, 0.504

31
CN(C)[C@@H]1CC[C@@H]2CC[C@@H]2CS1
C 0.717 2.128 -0.406
S 1.381 -0.990 0.740
H 2.027 2.515 -2.708
C -0.323 -0.665 1.394
H -1.296 0.361 -0.242
H 2.735 1.207 -0.729
H 1.288 3.038 -0.205
H -2.184 -3.164 0.146
C 1.295 -0.349 -0.951
H 1.225 1.032 -3.258
N -1.210 -1.809 1.378
H 1.987 -0.958 -1.534
H -0.784 2.688 0.972
C -0.762 -2.855 2.282
C 1.698 1.111 -1.048
H -1.523 -3.631 2.333
H 0.526 1.790 1.706
H -0.266 3.295 -2.077
H 0.300 -0.527 -1.359
H -0.624 -2.442 3.280
C -0.982 0.565 0.781
H -0.796 1.614 -1.921
H -0.124 -0.446 2.445
C -1.450 -2.366 0.058
H -1.901 0.716 1.350
C 0.046 2.293 -1.789
C 1.335 1.724 -2.424
H 0.182 -3.313 1.956
C -0.124 1.829 0.828
H -0.536 -2.782 -0.388
H -1.856 -1.610 -0.611

**CN(C)[C@@H]1CC[C@@H]2CC[C@H]2CS1, C10H19NS**

Vibrational wavenumbers, cm⁻¹: 68, 89, 115, 158, 198, 223, 230, 244, 248, 269, 298, 310, 372, 412, 455, 471, 494, 540, 628, 652, 730, 774, 811, 837, 869, 890, 930, 943, 976, 983, 1035, 1063, 1068, 1076, 1096, 1114, 1124, 1133, 1161, 1172, 1186, 1205, 1215, 1228, 1246, 1252, 1261, 1270, 1286, 1302, 1312, 1326, 1344, 1359, 1399, 1406, 1422, 1442, 1469, 1471, 1481, 1489, 1490, 1499, 1504, 1510, 1510, 1524, 2969, 2980, 3010, 3027, 3029, 3036, 3039, 3057, 3058, 3061, 3071, 3077, 3088, 3094, 3099, 3116, 3119, 3127, 3140
Zero-point energy: 175.6 kcal/mol
Entropy at 298.15 K (vibrations below 60 cm^-1 counted as 60): 454.3 J/(mol K)
Rotational constants (GHz): 1.603, 0.523, 0.461

31
CN(C)[C@@H]1CC[C@@H]2CC[C@H]2CS1
C -0.933 1.815 -0.591
H -1.450 -2.578 1.947
H 0.152 2.138 -3.481
H -1.140 -3.161 0.297
C 1.608 -0.406 0.007
H -0.454 -4.024 1.677
H 2.352 1.001 -1.429
H 1.988 -1.165 -0.681
H 1.389 -3.155 2.842
H -2.527 1.471 0.833
H -2.227 0.113 -0.256
H -1.915 3.438 -1.838
C 1.154 -2.152 2.491
C -0.002 2.347 -2.425
C -1.454 2.455 -1.896
C 1.528 0.950 -0.714
H 1.684 1.760 0.001
H -2.114 1.773 -2.433
H 2.083 -1.592 2.422
H 0.507 -1.669 3.236
H -0.490 2.605 0.022
N 0.514 -2.250 1.188
H -0.154 0.277 -1.895
C -1.748 0.920 0.305
C 0.293 -0.979 0.538
H 2.332 -0.332 0.818
H -0.367 -1.176 -0.308
S -0.692 0.196 1.594
C -0.703 -3.038 1.288
C 0.209 1.194 -1.418
H 0.579 3.224 -2.139